## Geometry, computed (gas phase, Å, at the energy minimum)

### O=C(/C=C\OC(F)(F)F)OCC(F)(F)F, C6H4F6O3

19
C6H4F6O3
O -0.0672 -1.3297 -0.7917
C -0.0078 0.9072 2.0042
H -0.8786 -0.8331 -2.6362
F 0.2413 4.3071 1.8662
C 0.1399 3.1525 2.4798
F -0.0497 -2.8964 -3.9457
F -1.2130 -3.3978 -2.1994
H -0.1390 -1.1254 1.6464
H -0.0467 0.8012 3.0788
C -0.0120 -0.0777 -0.2726
C -0.0288 -1.3603 -2.2082
F 0.9351 -3.5087 -2.1264
C -0.0905 -2.8112 -2.6127
F -0.9572 3.1535 3.2344
F 1.1797 2.9996 3.2976
C -0.0594 -0.1503 1.1944
O 0.0631 0.9095 -0.9539
O 0.0981 2.1827 1.5316
H 0.8926 -0.9229 -2.5865

Rotational constants (GHz): 2.080, 0.172, 0.168

### O=C(/C=C/OC(F)(F)F)OCc1ccco1, C9H7F3O4

23
C9H7F3O4
H 1.0606 1.7446 1.8747
H 4.1390 -2.1695 0.9774
H 0.3703 0.8474 3.2544
H 2.9805 0.2542 0.3729
C 3.2999 -1.7012 1.4593
C -1.7905 0.4181 -0.4542
C -1.9249 0.6477 -1.7559
O 0.4102 1.3313 -0.3625
C 2.7070 -0.4370 1.1497
F -2.1609 -0.0589 -4.3894
O -3.0848 0.2960 -2.3967
C -3.1266 0.5691 -3.7234
O 1.5980 -1.3491 2.8603
F -4.2926 0.1666 -4.1773
O -0.5509 0.4974 1.4989
C -0.5252 0.8062 0.1916
H -2.5686 -0.0445 0.1319
C 1.6838 -0.2720 2.0260
H -1.1490 1.1078 -2.3512
F -2.9919 1.8705 -3.9658
C 0.6717 0.7891 2.2135
H 2.6567 -3.1107 3.0680
C 2.5881 -2.2033 2.4978

Rotational constants (GHz): 1.404, 0.172, 0.167